One bond to hydrogen stretched or pressed: computed positions (Å) and forces (eV/Å, ±0.009); atoms in the order of the SMILES, hydrogens last

molecule                        bond    relaxed length (Å)  length (Å)  force on H, away from its neighbour (eV/Å)  energy above the relaxed shape (eV)
N#CCC/C=C/B(O)O                 C4–H12  1.090               1.308       -3.924                                      0.526
CC(C)(C)/C=C\C=C/CO             C1–H11  1.088               1.306       -4.017                                      0.536
O=C(/C=C(/O)C(F)F)Cc1ccc(F)cc1  C9–H20  1.089               1.415       -4.499                                      0.995
CO/C(CCN)=N\CC1CCC1             C1–H13  1.089               1.003       3.714                                       0.148
C=CCC[C@@](N)(C#N)C=O           C1–H11  1.082               1.298       -4.155                                      0.549
C=C[C@@H](F)C[C@H](Br)C=C       C9–H18  1.080               1.404       -4.816                                      1.052

# N#CCC/C=C/B(O)O

atom x y z Fx Fy Fz
N1 -0.021 1.174 2.948 0.007 -0.015 0.042
C2 -0.142 1.699 1.926 -0.001 0.018 -0.041
C3 -0.328 2.335 0.622 -0.226 -0.067 0.082
C4 -0.967 1.367 -0.388 -2.846 -1.087 1.268
C5 -0.064 0.215 -0.695 -0.268 -0.116 0.147
C6 -0.255 -1.038 -0.266 0.045 -0.003 -0.007
B7 0.759 -2.181 -0.567 0.021 -0.031 -0.008
O8 1.810 -1.931 -1.396 -0.006 0.007 0.005
O9 0.650 -3.436 -0.035 -0.004 0.015 -0.004
H10 0.643 2.674 0.263 0.024 -0.017 -0.048
H11 -0.956 3.215 0.757 0.018 -0.023 -0.010
H12 -2.105 0.935 0.091 3.406 1.305 -1.447
H13 -1.177 1.932 -1.297 -0.178 -0.053 0.056
H14 0.826 0.437 -1.277 0.005 0.047 -0.017
H15 -1.143 -1.234 0.331 -0.001 0.019 -0.017
H16 2.374 -2.701 -1.492 -0.001 0.000 0.002
H17 -0.096 -3.534 0.555 0.004 0.001 -0.001

# CC(C)(C)/C=C\C=C/CO

atom x y z Fx Fy Fz
C1 2.227 -0.360 -0.643 -1.337 2.715 -1.410
C2 1.141 -1.327 -0.162 -0.162 0.213 -0.089
C3 0.278 -1.787 -1.342 -0.010 -0.032 0.001
C4 1.829 -2.558 0.431 0.100 0.040 -0.012
C5 0.290 -0.700 0.927 0.024 -0.046 0.017
C6 -0.490 0.395 0.885 -0.009 0.034 -0.004
C7 -0.726 1.269 -0.254 -0.076 0.022 0.013
C8 -1.515 2.359 -0.259 0.004 -0.018 -0.010
C9 -2.330 2.885 0.877 0.013 -0.008 0.045
O10 -3.718 2.901 0.552 0.005 0.001 -0.009
H11 1.724 0.713 -1.192 1.644 -3.270 1.660
H12 2.861 -0.853 -1.381 -0.076 0.158 -0.098
H13 2.855 -0.046 0.191 -0.081 0.180 -0.072
H14 -0.484 -2.492 -1.007 0.015 0.006 -0.002
H15 0.902 -2.287 -2.084 -0.008 0.007 0.000
H16 -0.229 -0.957 -1.830 0.016 0.002 0.009
H17 2.466 -2.279 1.272 0.001 -0.006 0.004
H18 2.451 -3.047 -0.319 0.007 -0.013 -0.004
H19 1.094 -3.281 0.787 -0.024 0.004 -0.005
H20 0.322 -1.217 1.882 -0.003 0.007 -0.013
H21 -1.002 0.651 1.804 0.002 -0.004 -0.006
H22 -0.227 1.024 -1.180 -0.035 -0.005 0.010
H23 -1.617 2.915 -1.184 0.004 0.000 -0.002
H24 -2.071 3.924 1.074 -0.003 0.000 0.000
H25 -2.158 2.322 1.796 -0.002 0.013 -0.023
H26 -3.956 2.015 0.270 -0.007 0.001 0.002

# O=C(/C=C(/O)C(F)F)Cc1ccc(F)cc1

atom x y z Fx Fy Fz
O1 2.194 0.711 -0.983 0.046 -0.034 0.096
C2 1.257 -0.059 -0.851 0.135 0.305 -0.297
C3 1.180 -1.078 0.205 -0.056 -0.030 -0.020
C4 2.180 -1.361 1.054 -0.020 0.021 -0.013
O5 2.019 -2.308 1.994 0.011 0.008 -0.002
C6 3.517 -0.657 1.068 0.019 0.000 -0.004
F7 3.463 0.409 1.899 -0.005 -0.011 -0.005
F8 4.437 -1.519 1.603 -0.008 -0.002 0.007
C9 0.061 0.000 -1.783 0.684 2.361 -2.658
C10 -1.169 0.454 -1.038 0.144 0.133 -0.227
C11 -1.204 1.727 -0.466 0.000 0.054 0.072
C12 -2.319 2.164 0.237 0.051 0.000 -0.016
C13 -3.399 1.308 0.359 -0.040 -0.044 0.007
F14 -4.482 1.724 1.035 0.010 0.001 -0.007
C15 -3.402 0.040 -0.190 0.022 0.013 0.010
C16 -2.274 -0.380 -0.889 -0.013 -0.020 -0.025
H17 0.262 -1.642 0.305 0.004 -0.008 0.008
H18 2.863 -2.458 2.433 -0.014 -0.001 -0.006
H19 3.853 -0.335 0.092 -0.002 0.009 -0.006
H20 0.386 0.896 -2.829 -0.990 -2.882 3.310
H21 -0.111 -0.990 -2.209 0.044 0.152 -0.195
H22 -0.347 2.381 -0.569 -0.024 -0.019 -0.020
H23 -2.360 3.146 0.682 0.001 0.007 0.004
H24 -4.267 -0.596 -0.070 0.008 0.001 -0.002
H25 -2.261 -1.368 -1.329 -0.006 -0.015 -0.011

# CO/C(CCN)=N\CC1CCC1

atom x y z Fx Fy Fz
C1 0.652 2.087 3.061 1.057 2.116 -2.617
O2 0.161 1.596 1.820 -0.014 -0.046 -0.096
C3 0.559 0.367 1.382 -0.034 0.063 -0.019
C4 1.589 -0.378 2.182 0.016 -0.012 0.029
C5 1.925 -1.739 1.597 -0.012 0.023 -0.015
N6 0.781 -2.637 1.716 0.003 -0.038 -0.004
N7 0.077 -0.108 0.312 0.006 -0.012 0.000
C8 -0.899 0.697 -0.413 0.002 -0.007 0.019
C9 -1.335 -0.033 -1.658 0.001 -0.018 0.021
C10 -2.217 0.711 -2.684 0.009 0.007 -0.009
C11 -1.423 0.006 -3.806 -0.013 -0.015 -0.003
C12 -0.297 -0.252 -2.779 0.000 -0.005 0.006
H13 0.366 1.503 3.824 -1.069 -2.193 2.800
H14 0.211 3.072 3.180 0.041 0.021 -0.050
H15 1.737 2.178 3.057 -0.001 0.061 -0.048
H16 2.494 0.232 2.239 0.001 -0.002 -0.006
H17 1.228 -0.515 3.204 0.000 0.003 -0.002
H18 2.267 -1.605 0.567 0.003 0.002 0.000
H19 2.750 -2.159 2.173 0.008 -0.010 0.014
H20 1.053 -3.577 1.463 -0.006 0.019 0.007
H21 0.083 -2.338 1.047 -0.004 0.005 -0.001
H22 -1.759 0.918 0.227 0.003 -0.001 -0.012
H23 -0.461 1.661 -0.689 0.003 0.012 0.000
H24 -1.792 -0.987 -1.386 0.002 0.006 -0.005
H25 -2.003 1.781 -2.667 -0.003 0.002 0.006
H26 -3.294 0.562 -2.641 -0.005 0.001 -0.002
H27 -1.905 -0.924 -4.103 0.003 0.002 0.001
H28 -1.181 0.579 -4.698 0.002 0.010 -0.007
H29 0.434 0.558 -2.781 0.000 0.007 -0.003
H30 0.228 -1.203 -2.812 0.002 -0.006 -0.006

# C=CCC[C@@](N)(C#N)C=O

atom x y z Fx Fy Fz
C1 0.287 0.626 -2.644 3.419 -1.387 -0.030
C2 -0.167 1.238 -1.550 0.304 -0.112 0.021
C3 0.638 1.417 -0.300 -0.028 -0.003 0.022
C4 0.013 0.796 0.951 -0.011 0.005 0.030
C5 -0.191 -0.728 0.882 -0.012 0.000 -0.026
N6 -1.313 -1.086 0.047 0.000 -0.003 0.030
C7 1.087 -1.368 0.480 0.020 -0.008 -0.001
N8 2.085 -1.859 0.159 -0.023 0.009 0.008
C9 -0.460 -1.235 2.306 0.022 0.004 0.013
O10 -1.388 -1.943 2.584 -0.004 -0.002 -0.005
H11 1.484 0.126 -2.684 -3.834 1.596 0.140
H12 -0.323 0.534 -3.530 0.143 -0.092 -0.084
H13 -1.176 1.637 -1.541 0.003 -0.023 -0.058
H14 1.637 1.006 -0.451 -0.005 -0.001 -0.024
H15 0.758 2.485 -0.104 0.002 0.021 0.004
H16 -0.972 1.223 1.145 0.005 -0.005 -0.003
H17 0.656 1.025 1.805 -0.003 -0.003 -0.011
H18 -1.064 -1.077 -0.931 0.012 0.001 -0.021
H19 -1.665 -1.999 0.309 0.002 0.003 0.002
H20 0.273 -0.902 3.059 -0.010 -0.002 -0.009

# C=C[C@@H](F)C[C@H](Br)C=C

atom x y z Fx Fy Fz
C1 -2.080 2.753 0.425 -0.034 -0.010 -0.004
C2 -0.983 2.172 0.900 0.019 -0.010 0.003
C3 -0.768 0.695 0.956 -0.034 -0.028 0.036
F4 -1.923 0.027 0.554 0.025 0.012 0.003
C5 0.362 0.248 0.049 0.019 -0.002 -0.029
C6 0.638 -1.245 0.108 -0.075 -0.073 -0.004
Br7 1.327 -1.714 1.895 -0.007 0.004 -0.008
C8 1.637 -1.689 -0.899 0.366 -0.014 -0.246
C9 1.384 -2.632 -1.804 2.912 -1.042 -2.813
H10 -2.175 3.828 0.412 0.004 0.004 -0.008
H11 -2.905 2.164 0.051 0.009 0.011 0.009
H12 -0.163 2.768 1.283 0.012 0.006 -0.004
H13 -0.570 0.382 1.984 -0.004 0.007 -0.023
H14 0.084 0.496 -0.978 0.001 0.003 -0.004
H15 1.269 0.803 0.293 0.002 0.002 0.006
H16 -0.285 -1.811 0.016 -0.009 0.004 0.014
H17 2.599 -1.188 -0.877 -0.033 -0.005 0.018
H18 2.344 -3.004 -2.759 -3.297 1.272 3.272
H19 0.430 -3.142 -1.829 0.122 -0.140 -0.217